Geometry, calculated (gas phase, Å, at the energy minimum)

C[C@@H](c1ncnnc1N(C)O)[C@@]12CCCC[C@H]1NCCC2, C15H25N5O

46
C[C@@H](c1ncnnc1N(C)O)[C@@]12CCCC[C@H]1NCCC2 C15H25N5O
H 1.607 1.735 0.307
C -2.302 0.468 -1.102
N 2.655 -1.217 0.540
C -3.303 -0.629 -0.724
H 0.363 -2.498 -1.538
H -0.495 2.749 2.250
C 2.402 0.467 -3.085
H -0.880 -1.526 -2.321
N 1.232 0.322 -2.439
H -2.984 -1.594 -1.108
N 3.665 -0.506 -1.462
C 0.276 2.025 1.953
H 0.313 -1.015 0.422
C 0.699 2.298 0.517
C -0.414 1.950 -0.467
H 3.864 -2.246 1.841
H -1.635 -1.662 1.319
H -4.106 0.128 1.127
H 4.183 -2.554 0.118
C 0.020 -0.616 -0.545
H -0.077 2.076 -1.495
H 2.374 0.943 -4.055
H -1.233 2.659 -0.313
C -1.420 0.484 1.221
N -0.238 0.652 2.068
C -2.212 -0.765 1.559
C 3.951 -1.794 0.858
H 0.953 3.355 0.417
C 1.298 -0.225 -1.241
C -0.478 -1.827 -1.356
N 3.587 0.052 -2.682
H -2.808 1.430 -0.971
H -2.099 1.341 1.378
C -1.010 0.541 -0.264
H 1.125 2.137 2.627
H 4.744 -1.046 0.859
H -1.227 -2.393 -0.811
O 2.431 -0.193 1.527
C 2.571 -0.610 -0.736
H -4.253 -0.412 -1.215
C -3.528 -0.735 0.784
H -4.124 -1.621 1.010
H -0.500 0.473 3.031
H -2.046 0.405 -2.161
H -2.411 -0.795 2.633
H 1.472 -0.209 1.724

Rotational constants (GHz): 0.510, 0.260, 0.232

C[C@@H](c1ncnnc1N(C)O)[C@]12CCCC[C@H]1NCCC2, C15H25N5O

46
C[C@@H](c1ncnnc1N(C)O)[C@]12CCCC[C@H]1NCCC2 C15H25N5O
H -3.083 -2.939 -0.754
H -0.224 1.755 -3.338
H -1.513 -0.138 -2.588
C -0.581 0.787 0.604
C -0.991 -3.150 -1.256
N 1.444 2.413 1.983
H 0.697 -1.555 0.148
C 0.398 -1.102 -0.799
N -0.065 -0.885 2.323
H -2.476 1.842 0.390
C -1.852 1.430 1.182
H 2.485 3.396 0.478
H -0.725 -3.560 -0.277
C 1.140 1.124 2.465
N 1.424 -0.438 4.128
C 0.024 1.339 -2.360
H 0.002 1.595 0.176
C 0.585 -1.201 3.459
H 0.385 -2.172 3.887
H 2.079 1.691 0.119
C 1.256 0.456 -2.482
C -0.858 -0.244 -0.534
N 1.694 0.765 3.605
C 0.140 -2.265 -1.762
H -1.900 -1.540 0.826
O 1.986 3.221 3.016
C -1.172 0.555 -1.817
H 2.390 2.587 3.634
H -2.008 1.232 -1.630
H 1.120 -0.247 -3.315
H -2.565 -1.976 -2.119
H 2.349 -0.763 -1.268
H -0.116 -1.903 -2.759
C 2.413 2.391 0.883
H 0.255 2.185 -1.711
C -2.263 -2.325 -1.128
C 0.205 0.289 1.789
H 3.394 2.076 1.251
N 1.497 -0.219 -1.207
H -1.143 -3.996 -1.929
H -2.959 -0.539 -0.152
H -1.575 2.245 1.850
H 2.132 1.062 -2.715
C -2.053 -1.148 -0.180
H 1.067 -2.836 -1.861
H -2.439 0.706 1.745

Rotational constants (GHz): 0.499, 0.256, 0.215

C[C@@H](c1ncno1)[C@@]1(C[C@@H](O)c2nncs2)CCCCC[C@H]1C#N, C16H21N5O2S

45
C[C@@H](c1ncno1)[C@@]1(C[C@@H](O)c2nncs2)CCCCC[C@H]1C#N C16H21N5O2S
C 1.264 -1.853 0.016
H 0.683 -0.520 -1.545
C 0.072 0.828 0.822
N -0.260 1.621 -2.680
H 1.660 -3.417 1.386
C 0.872 -3.178 0.671
H -2.370 -1.540 0.471
H -0.443 -3.979 2.154
H 1.643 -1.160 0.766
S 2.882 3.579 1.292
H -3.295 2.026 -1.109
C -0.335 1.612 -4.051
C 0.170 -1.132 -0.799
H 1.696 1.029 -0.610
N -1.301 0.893 -4.537
H -2.964 1.489 0.534
H 0.529 0.278 1.641
C -0.619 -2.101 -1.570
H -0.600 1.550 1.287
C -0.762 -0.176 0.001
O -1.917 0.378 -3.393
H -2.534 -0.275 -1.198
C -0.936 -1.893 2.007
H 2.100 -2.048 -0.657
C -2.504 1.719 -0.425
C -1.782 0.488 -0.988
H -1.667 -2.116 2.786
C 3.862 2.966 2.559
H 0.888 -3.968 -0.080
C -1.252 0.849 -2.338
H -2.191 -0.206 1.591
H -1.258 -3.536 0.679
H -0.102 -1.405 2.517
C 1.191 1.632 0.152
N 2.733 1.144 2.025
N 3.687 1.707 2.833
N -1.251 -2.869 -2.162
H 0.342 2.150 -4.690
O 0.749 2.845 -0.419
C 2.232 1.991 1.176
H 4.566 3.580 3.097
H 0.457 2.630 -1.321
C -0.487 -3.212 1.381
C -1.631 -0.950 1.021
H -1.817 2.552 -0.293

Rotational constants (GHz): 0.299, 0.184, 0.135

C[C@@H](c1ncno1)[C@@]1(C[C@H](O)c2nncs2)CCCCC[C@@H]1C#N, C16H21N5O2S

45
C[C@@H](c1ncno1)[C@@]1(C[C@H](O)c2nncs2)CCCCC[C@@H]1C#N C16H21N5O2S
H 5.042 1.526 1.684
H -1.750 0.475 1.469
C 0.191 -0.145 3.278
H 1.987 -0.022 2.122
C -1.029 1.290 1.545
C -2.157 -0.651 -0.841
O -2.478 -1.516 0.227
S -3.013 -0.136 -3.523
C 0.520 -1.165 0.952
H 2.710 0.876 -2.652
H -0.562 -0.170 -2.147
C -2.987 -1.013 -2.044
H 0.857 1.791 0.641
H 1.632 -1.619 2.711
N -1.169 2.659 -1.591
H 1.094 -1.994 0.528
N 3.333 1.291 0.379
C -0.669 -0.704 -1.202
H 0.957 0.922 -2.806
C 0.355 -0.138 -0.193
N 4.615 -0.419 1.112
H -1.035 1.565 3.661
C -4.166 -1.292 -4.063
C 1.779 1.007 -2.102
N -3.783 -2.039 -2.024
H -2.433 0.369 -0.565
O 3.592 -0.895 0.282
C 4.403 0.865 1.124
H -0.653 -0.830 3.391
H 0.676 -0.081 4.254
H 1.842 -1.035 -1.433
H -0.461 -1.575 1.182
H -4.604 -1.253 -5.047
C 1.705 -0.045 -0.991
N -4.472 -2.209 -3.196
C -0.648 2.065 -0.744
H 0.496 1.951 2.905
C 2.879 0.170 -0.098
H -0.416 -1.750 -1.395
C -0.328 1.232 2.899
H -3.155 -2.127 -0.096
C -0.056 1.267 0.338
C 1.173 -0.732 2.272
H 1.781 2.014 -1.692
H -1.595 2.220 1.488

Rotational constants (GHz): 0.426, 0.139, 0.129

C[C@@H](c1ncno1)[C@@]1(C[C@H](O)c2nncs2)CCCCC[C@H]1C#N, C16H21N5O2S

45
C[C@@H](c1ncno1)[C@@]1(C[C@H](O)c2nncs2)CCCCC[C@H]1C#N C16H21N5O2S
C -1.188 1.627 -4.049
C -0.264 1.211 0.341
N -0.540 -3.851 1.851
H 3.466 2.886 -0.044
H 0.279 1.302 1.286
N -0.413 -4.961 2.646
H 2.021 -0.937 -1.043
C -1.948 -1.488 -1.036
H -1.684 -1.323 1.486
C 1.614 0.066 -0.895
O -2.115 1.080 -2.231
H -1.352 0.083 2.994
S -0.364 -2.956 4.229
C 0.211 -0.135 -0.274
H 2.475 0.789 0.975
H -0.198 -5.377 4.679
H 1.316 -1.009 1.359
H 1.513 0.494 -1.894
H 1.341 3.253 1.055
C 2.592 2.393 -0.473
C 2.618 0.911 -0.103
H -2.668 -0.872 -0.505
H -0.029 -1.406 -1.955
C -0.535 -2.744 2.531
N -0.420 0.602 -3.554
C -1.035 0.320 -2.444
C -0.685 -0.711 -1.425
C -0.312 -4.639 3.902
H -0.985 2.130 -4.978
H 1.385 4.160 -0.441
H 3.617 0.530 -0.314
H -0.785 3.203 -0.301
O -0.526 -0.402 2.920
H 0.054 2.300 -1.536
N -2.207 1.964 -3.313
C 0.387 -1.212 0.819
C -1.668 1.188 0.765
H 2.692 2.473 -1.559
C -0.681 -1.384 1.902
H 0.518 -2.174 0.321
C 1.344 3.148 -0.034
H -2.430 -1.849 -1.944
H -1.696 -2.359 -0.434
N -2.747 1.176 1.183
C 0.031 2.500 -0.465

Rotational constants (GHz): 0.407, 0.142, 0.129

C[C@@H](c1ncno1)[C@]1(C[C@@H](O)c2nncs2)CCCCC[C@@H]1C#N, C16H21N5O2S

45
C[C@@H](c1ncno1)[C@]1(C[C@@H](O)c2nncs2)CCCCC[C@@H]1C#N C16H21N5O2S
N -1.508 -3.212 -0.749
C -1.723 -3.939 -1.893
C 0.008 -0.401 -0.057
C -1.032 3.412 3.402
N 1.172 0.406 3.205
N -0.742 -3.936 -2.746
O -3.456 0.575 1.021
C 0.523 -1.877 -0.064
H -0.300 1.664 -2.891
C 2.578 0.606 -1.485
H 1.928 2.652 -1.523
H 1.507 -1.860 -0.534
O 0.217 -3.133 -2.116
H 1.297 -2.002 1.969
C -2.131 0.953 0.667
H 3.614 0.827 -1.747
C 2.501 0.437 0.031
H -2.630 -4.484 -2.091
C -0.225 0.028 -1.540
H -4.019 1.352 0.968
C -1.638 2.017 1.608
N -0.517 3.819 2.280
C 1.120 0.443 2.049
C 0.647 -2.559 1.301
N -0.880 3.007 1.237
H -0.326 -2.671 1.773
H -0.865 3.926 4.335
H 3.077 1.230 0.510
C -0.314 -2.743 -0.949
H -1.165 -0.601 1.769
C -1.323 -0.345 0.719
H 1.069 -3.555 1.170
C 1.071 0.538 0.586
H 0.313 -0.650 -2.203
H -1.282 -0.132 -1.767
H -0.287 2.172 -1.228
H -2.109 1.379 -0.337
C 1.683 1.716 -2.031
H 1.942 1.865 -3.079
H -1.981 -1.109 0.304
H 2.342 -0.334 -1.985
C 0.157 1.459 -1.922
H 0.730 1.557 0.405
H 2.962 -0.504 0.336
S -2.005 2.006 3.290

Rotational constants (GHz): 0.366, 0.172, 0.151